# Oxime formation with NO by substituent (calculated, isolated molecules, 298.15 K, ±0.6 kcal/mol)

substituent: molecule | product | reaction enthalpy (kcal/mol)
aminomethyl: CC(C)(C)CC(=O)CN | CC(C)(C)CC(CN)=NO + O | -9.4
fluoromethyl: CC(C)(C)CC(=O)CF | CC(C)(C)CC(CF)=NO + O | -11.0
carboxymethyl: CC(C)(C)CC(=O)CC(=O)O | CC(C)(C)CC(CC(=O)O)=NO + O | -11.3
vinyl: C=CC(=O)CC(C)(C)C | C=CC(CC(C)(C)C)=NO + O | -12.3
H: CC(C)(C)CC=O | CC(C)(C)CC=NO + O | -13.6
phenyl: CC(C)(C)CC(=O)c1ccccc1 | CC(C)(C)CC(=NO)c1ccccc1 + O | -10.4
carboxy: CC(C)(C)CC(=O)C(=O)O | CC(C)(C)CC(=NO)C(=O)O + O | -13.8